Calculated bond lengths and angles (gas phase, atoms numbered as in the SMILES, hydrogens last)

COCCO/C=C\CC#N

bond	length (Å)
C1-O2	1.411
O2-C3	1.407
C3-C4	1.507
C4-O5	1.421
O5-C6	1.359
C6=C7	1.332
C7-C8	1.502
C8-C9	1.466
C9#N10	1.156
C1-H11	1.094
C1-H12	1.085
C1-H13	1.093
C3-H14	1.098
C3-H15	1.096
C4-H16	1.088
C4-H17	1.093
C6-H18	1.081
C7-H19	1.079
C8-H20	1.088
C8-H21	1.091

angle	value (degrees)
C1-O2-C3	111.8
O2-C3-C4	108.7
C3-C4-O5	112.4
C4-O5-C6	115.8
O5-C6-C7	121.6
C6-C7-C8	123.0
C7-C8-C9	112.0
C8-C9-N10	179.4

CC(=O)N[C@]1(O)CO[C@H]2CC[C@@H](S(C)(=O)=O)C[C@H]21

bond	length (Å)
C1-C2	1.504
C2=O3	1.229
C2-N4	1.350
N4-C5	1.460
C5-O6	1.391
C5-C7	1.517
C7-O8	1.413
O8-C9	1.439
C9-C10	1.518
C10-C11	1.523
C11-C12	1.544
C12-S13	1.789
S13-C14	1.767
S13=O15	1.437
S13=O16	1.435
C12-C17	1.531
C17-C18	1.524
C18-C5	1.546
C18-C9	1.549
C1-H19	1.087
C1-H20	1.088
C1-H21	1.087
N4-H22	1.005
O6-H23	0.969
C7-H24	1.088
C7-H25	1.094
C9-H26	1.091
C10-H27	1.089
C10-H28	1.091
C11-H29	1.092
C11-H30	1.089
C12-H31	1.091
C14-H32	1.088
C14-H33	1.087
C14-H34	1.086
C17-H35	1.088
C17-H36	1.091
C18-H37	1.090

angle	value (degrees)
C1-C2-O3	121.9
C1-C2-N4	116.8
O3-C2-N4	121.3
C2-N4-C5	120.9
N4-C5-O6	111.0
N4-C5-C7	108.2
N4-C5-C18	109.4
O6-C5-C7	110.7
O6-C5-C18	115.8
C7-C5-C18	101.2
C5-C7-O8	103.8
C7-O8-C9	107.6
O8-C9-C10	111.5
O8-C9-C18	106.9

CC(=O)N[C@]1(O)CO[C@H]2CC[C@@H](S(C)(=O)=O)C[C@@H]21

bond	length (Å)
C1-C2	1.506
C2=O3	1.227
C2-N4	1.354
N4-C5	1.466
C5-O6	1.395
C5-C7	1.536
C7-O8	1.426
O8-C9	1.425
C9-C10	1.507
C10-C11	1.533
C11-C12	1.540
C12-S13	1.795
S13-C14	1.769
S13=O15	1.437
S13=O16	1.436
C12-C17	1.538
C17-C18	1.516
C18-C5	1.530
C18-C9	1.513
C1-H19	1.086
C1-H20	1.089
C1-H21	1.088
N4-H22	1.005
O6-H23	0.968
C7-H24	1.092
C7-H25	1.089
C9-H26	1.101
C10-H27	1.090
C10-H28	1.090
C11-H29	1.093
C11-H30	1.089
C12-H31	1.093
C14-H32	1.085
C14-H33	1.086
C14-H34	1.088
C17-H35	1.089
C17-H36	1.093
C18-H37	1.092

angle	value (degrees)
C1-C2-O3	121.8
C1-C2-N4	116.3
O3-C2-N4	121.9
C2-N4-C5	122.0
N4-C5-O6	110.8
N4-C5-C7	109.4
N4-C5-C18	111.9
O6-C5-C7	108.9
O6-C5-C18	115.3
C7-C5-C18	99.9
C5-C7-O8	107.9
C7-O8-C9	108.3
O8-C9-C10	114.1
O8-C9-C18	104.9

COC[Si@](C)(CNC(C)=O)c1nc(C)sc1OC/N=C\C1CCC1

bond	length (Å)
C1-O2	1.409
O2-C3	1.425
C3-Si4	1.878
Si4-C5	1.861
Si4-C6	1.905
C6-N7	1.459
N7-C8	1.351
C8-C9	1.507
C8=O10	1.227
Si4-C11	1.866
C11:N12	1.394
N12:C13	1.296
C13-C14	1.492
C13:S15	1.741
S15:C16	1.742
C16-O17	1.343
O17-C18	1.432
C18-N19	1.444
N19=C20	1.277
C20-C21	1.490
C21-C22	1.549
C22-C23	1.543
C23-C24	1.542
C16:C11	1.366
C24-C21	1.556
C1-H25	1.094
C1-H26	1.094
C1-H27	1.087
C3-H28	1.098
C3-H29	1.095
C5-H30	1.090
C5-H31	1.091
C5-H32	1.091
C6-H33	1.090
C6-H34	1.090
N7-H35	1.006
C9-H36	1.091
C9-H37	1.087
C9-H38	1.088
C14-H39	1.087
C14-H40	1.089
C14-H41	1.090
C18-H42	1.095
C18-H43	1.091
C20-H44	1.091
C21-H45	1.086
C22-H46	1.092
C22-H47	1.087
C23-H48	1.087
C23-H49	1.087
C24-H50	1.088
C24-H51	1.091

angle	value (degrees)
C1-O2-C3	111.6
O2-C3-Si4	105.8
C3-Si4-C5	110.2
C3-Si4-C6	109.8
C3-Si4-C11	110.7
C5-Si4-C6	109.7
C5-Si4-C11	110.1
C6-Si4-C11	106.3
Si4-C6-N7	113.1
C6-N7-C8	119.8
N7-C8-C9	116.0
N7-C8-O10	122.2
C9-C8-O10	121.9
Si4-C11-N12	118.8

c1cc2c(c(OC[C@H]3SC[C@H]4CCC[C@H]43)c1)CCCC2

bond	length (Å)
C1:C2	1.383
C2:C3	1.399
C3:C4	1.394
C4:C5	1.406
C5-O6	1.367
O6-C7	1.420
C7-C8	1.517
C8-S9	1.816
S9-C10	1.812
C10-C11	1.532
C11-C12	1.536
C12-C13	1.525
C13-C14	1.525
C14-C15	1.535
C5:C16	1.389
C4-C17	1.509
C17-C18	1.523
C18-C19	1.521
C19-C20	1.521
C16:C1	1.394
C20-C3	1.510
C15-C8	1.533
C15-C11	1.561
C1-H21	1.081
C2-H22	1.082
C7-H23	1.092
C7-H24	1.087
C8-H25	1.092
C10-H26	1.089
C10-H27	1.090
C11-H28	1.091
C12-H29	1.093
C12-H30	1.089
C13-H31	1.089
C13-H32	1.093
C14-H33	1.089
C14-H34	1.093
C15-H35	1.092
C16-H36	1.079
C17-H37	1.090
C17-H38	1.095
C18-H39	1.090
C18-H40	1.094
C19-H41	1.094
C19-H42	1.090
C20-H43	1.094
C20-H44	1.091

angle	value (degrees)
C2-C1-C16	120.4
C1-C2-C3	120.6
C2-C3-C4	119.8
C2-C3-C20	119.3
C4-C3-C20	120.8
C3-C4-C5	118.8
C3-C4-C17	122.5
C5-C4-C17	118.6
C4-C5-O6	114.5
C4-C5-C16	121.3
O6-C5-C16	124.2
C5-O6-C7	118.6
O6-C7-C8	111.2
C7-C8-S9	110.8